**Bonds broken and formed, computed (gas phase, 298.15 K, bond dissociation enthalpies in kcal/mol, ±0.6 kcal/mol)**

CC(C)c1cccc(C(=O)NCC=O)c1 + hydrogen sulfide, S → CC(C)c1cccc(C(=O)NCS)c1 + formaldehyde, C=O
Broken: C-C in CC(C)c1cccc(C(=O)NCC=O)c1 77.6, S-H in hydrogen sulfide, S 90.9
Formed: C-S in CC(C)c1cccc(C(=O)NCS)c1 68.9, C-H in formaldehyde, C=O 88.1
ΔH = 168.5 - 157.0 = 11.5 kcal/mol